Geometry of C/C=C\C=C/NC(C)=O, C7H11NO, calculated (gas phase, Å, at the energy minimum)

20
C/C=C\C=C/NC(C)=O C7H11NO
H -0.110 1.910 3.161
N 0.341 -0.279 -1.463
C -0.530 -0.105 1.382
O 1.400 0.581 -3.276
H -1.623 1.512 3.971
H -0.184 -1.058 -1.111
H -0.392 -2.144 -3.040
C -0.679 1.101 3.611
H -1.491 -0.863 3.061
H -0.132 0.749 4.487
C 0.411 -1.583 -3.514
H 0.125 -1.318 -4.527
C -0.929 -0.027 2.663
C 0.228 0.896 0.657
C 0.614 0.798 -0.627
H -0.807 -1.008 0.849
C 0.767 -0.322 -2.769
H 1.296 -2.215 -3.568
H 0.517 1.800 1.171
H 1.179 1.575 -1.118

Rotational constants (GHz): 5.578, 0.577, 0.526